# Computed conformers (isolated molecules, atoms numbered as in the SMILES, hydrogens last, ±0.4 kJ/mol)

## CP(C)/C=N\C(=O)Cc1cccs1

conformer: shape | energy above the lowest (kJ/mol)
- 1: C1-P2-C4-N5 -135°; C4-N5-C6-O7 -80°; N5-C6-C8-C9 -57°; C6-C8-C9-C10 -83° | 0.0
- 2: C1-P2-C4-N5 -169°; C4-N5-C6-O7 -76°; N5-C6-C8-C9 -80°; C6-C8-C9-C10 -88° | 0.2
- 3: C1-P2-C4-N5 175°; C4-N5-C6-O7 83°; N5-C6-C8-C9 173°; C6-C8-C9-C10 -94° | 4.6

## CP(C)CC(=O)/N=C/OC(F)(F)F

- 1: C1-P2-C4-C5 -43°; P2-C4-C5-O6 -82°; C4-C5-N7-C8 144°; N7-C8-O9-C10 -2°; C8-O9-C10-F11 -179° | 0.0
- 2: C1-P2-C4-C5 60°; P2-C4-C5-O6 -81°; C4-C5-N7-C8 143°; N7-C8-O9-C10 178°; C8-O9-C10-F11 -59° | 3.6
- 3: C1-P2-C4-C5 -180°; P2-C4-C5-O6 90°; C4-C5-N7-C8 123°; N7-C8-O9-C10 -2°; C8-O9-C10-F11 -178° | 4.1
- 4: C1-P2-C4-C5 164°; P2-C4-C5-O6 -117°; C4-C5-N7-C8 -138°; N7-C8-O9-C10 2°; C8-O9-C10-F11 -63° | 6.0

## CP(C)CC(=O)/N=C\OC(F)(F)F

- 1: C1-P2-C4-C5 171°; P2-C4-C5-O6 -107°; C4-C5-N7-C8 -103°; N7-C8-O9-C10 175°; C8-O9-C10-F11 -58° | 0.0
- 2: C1-P2-C4-C5 -58°; P2-C4-C5-O6 79°; C4-C5-N7-C8 -103°; N7-C8-O9-C10 -178°; C8-O9-C10-F11 61° | 0.8

## CP(C)CC(=O)/N=C/Oc1ccccc1

- 1: C1-P2-C4-C5 -43°; P2-C4-C5-O6 -85°; C4-C5-N7-C8 150°; N7-C8-O9-C10 -5°; C8-O9-C10-C11 115° | 0.0
- 2: C1-P2-C4-C5 -46°; P2-C4-C5-O6 -85°; C4-C5-N7-C8 145°; N7-C8-O9-C10 -6°; C8-O9-C10-C11 110° | 0.1
- 3: C1-P2-C4-C5 -48°; P2-C4-C5-O6 -87°; C4-C5-N7-C8 144°; N7-C8-O9-C10 -6°; C8-O9-C10-C11 -75° | 0.2
- 4: C1-P2-C4-C5 172°; P2-C4-C5-O6 -107°; C4-C5-N7-C8 151°; N7-C8-O9-C10 -3°; C8-O9-C10-C11 110° | 5.0
- 5: C1-P2-C4-C5 74°; P2-C4-C5-O6 -100°; C4-C5-N7-C8 -140°; N7-C8-O9-C10 1°; C8-O9-C10-C11 -90° | 5.9

## CP(C)CC(=O)/N=C/S

- 1: C1-P2-C4-C5 -41°; P2-C4-C5-O6 -82°; C4-C5-N7-C8 152°; N7-C8-S9-H19 -1° | 0.0
- 2: C1-P2-C4-C5 -42°; P2-C4-C5-O6 -83°; C4-C5-N7-C8 151°; N7-C8-S9-H19 179° | 2.8
- 3: C1-P2-C4-C5 74°; P2-C4-C5-O6 -96°; C4-C5-N7-C8 -142°; N7-C8-S9-H19 1° | 4.6
- 4: C1-P2-C4-C5 88°; P2-C4-C5-O6 107°; C4-C5-N7-C8 144°; N7-C8-S9-H19 -2° | 6.6

## CP(C)CC(=O)/N=C\S

- 1: C1-P2-C4-C5 -46°; P2-C4-C5-O6 -81°; C4-C5-N7-C8 136°; N7-C8-S9-H19 13° | 0.0
- 2: C1-P2-C4-C5 -46°; P2-C4-C5-O6 -86°; C4-C5-N7-C8 -144°; N7-C8-S9-H19 -13° | 1.0
- 3: C1-P2-C4-C5 75°; P2-C4-C5-O6 -104°; C4-C5-N7-C8 -126°; N7-C8-S9-H19 -15° | 3.7
- 4: C1-P2-C4-C5 -176°; P2-C4-C5-O6 86°; C4-C5-N7-C8 -136°; N7-C8-S9-H19 -13° | 5.8